Calculated electron affinities of radicals (gas phase, 298.15 K, machine-learned potential, ±1.9 kJ/mol)

| radical | anion | electron affinity (kJ/mol) |
| --- | --- | --- |
| NCCCCO[O] | NCCCCO[O-] | 160.7 |
| [C]#CCC(C)CCN | [C-]#CCC(C)CCN | 291.7 |
| C#CCC(C)CC[NH] | C#CCC(C)CC[NH-] | 92.3 |
| C=CC1CCC[C]1C=O | C=CC1CCC[C-]1C=O | 161.7 |